Conformers (computed, gas phase, atoms numbered as in the SMILES, hydrogens last, machine-learned potential, ±0.1 kcal/mol)

**CC(=O)Nc1nnsc1C(N)=O**

conformer,shape,energy above the lowest (kcal/mol)
1,C1-C2-N4-C5 163°; C2-N4-C5-N6 -120°; S8-C9-C10-N11 160°; C9-C10-N11-H17 -19°; hydrogen bond N11-H···O3 1.81 Å,0.00
2,C1-C2-N4-C5 -165°; C2-N4-C5-N6 121°; S8-C9-C10-N11 -159°; C9-C10-N11-H17 19°; hydrogen bond N11-H···O3 1.81 Å,0.02
3,C1-C2-N4-C5 1°; C2-N4-C5-N6 0°; S8-C9-C10-N11 0°; C9-C10-N11-H17 2°; hydrogen bond N4-H···O12 1.98 Å,0.83
4,C1-C2-N4-C5 -178°; C2-N4-C5-N6 -20°; S8-C9-C10-N11 7°; C9-C10-N11-H17 177°; hydrogen bond N4-H···O12 1.95 Å,2.46
5,C1-C2-N4-C5 -20°; C2-N4-C5-N6 -58°; S8-C9-C10-N11 176°; C9-C10-N11-H17 -2°,3.50

**CC(=O)Nc1noc(NCC(C)(C)C)n1**

conformer,shape,energy above the lowest (kcal/mol)
1,C1-C2-N4-C5 1°; C2-N4-C5-N6 0°; O7-C8-N9-C10 178°; C8-N9-C10-C11 -100°; N9-C10-C11-C12 -179°,0.00
2,C1-C2-N4-C5 -1°; C2-N4-C5-N6 0°; O7-C8-N9-C10 11°; C8-N9-C10-C11 94°; N9-C10-C11-C12 60°,0.44
3,C1-C2-N4-C5 1°; C2-N4-C5-N6 179°; O7-C8-N9-C10 175°; C8-N9-C10-C11 -100°; N9-C10-C11-C12 60°,1.00
4,C1-C2-N4-C5 -2°; C2-N4-C5-N6 -174°; O7-C8-N9-C10 -11°; C8-N9-C10-C11 -94°; N9-C10-C11-C12 -61°,1.50

**CC(=O)Nc1noc(NN)n1**

conformer,shape,energy above the lowest (kcal/mol)
1,C1-C2-N4-C5 -1°; C2-N4-C5-N6 0°; O7-C8-N9-N10 167°; C8-N9-N10-H17 -36°,0.00
2,C1-C2-N4-C5 2°; C2-N4-C5-N6 175°; O7-C8-N9-N10 167°; C8-N9-N10-H17 -36°,1.28
3,C1-C2-N4-C5 -178°; C2-N4-C5-N6 1°; O7-C8-N9-N10 167°; C8-N9-N10-H17 -33°,3.30
4,C1-C2-N4-C5 -177°; C2-N4-C5-N6 1°; O7-C8-N9-N10 -17°; C8-N9-N10-H17 -38°,3.94

**CC(=O)Nc1noc(S(N)(=O)=O)c1C#Cc1cncs1**

conformer,shape,energy above the lowest (kcal/mol)
1,C1-C2-N4-C5 -1°; C2-N4-C5-N6 2°; O7-C8-S9-N10 57°; C8-S9-N10-H25 -70°,0.00
2,C1-C2-N4-C5 0°; C2-N4-C5-N6 -2°; O7-C8-S9-N10 -63°; C8-S9-N10-H25 -68°,0.03
3,C1-C2-N4-C5 1°; C2-N4-C5-N6 0°; O7-C8-S9-N10 -66°; C8-S9-N10-H25 114°,0.46
4,C1-C2-N4-C5 0°; C2-N4-C5-N6 2°; O7-C8-S9-N10 136°; C8-S9-N10-H25 113°,2.15